## Geometry and vibrations (computed, gas phase, Å, at the energy minimum)

### CC(=O)N[C@@]12CCO[C@H]1CCc1[nH]cnc12, C11H15N3O2

Vibrational wavenumbers, cm⁻¹: 49, 61, 102, 108, 140, 155, 175, 227, 237, 246, 265, 360, 362, 422, 450, 493, 500, 524, 557, 574, 599, 655, 672, 698, 718, 743, 774, 821, 827, 860, 885, 944, 947, 959, 991, 1005, 1028, 1045, 1056, 1058, 1080, 1112, 1139, 1148, 1172, 1193, 1208, 1234, 1244, 1249, 1268, 1299, 1331, 1344, 1350, 1363, 1383, 1391, 1401, 1424, 1434, 1460, 1468, 1482, 1490, 1496, 1499, 1508, 1529, 1533, 1629, 1740, 2966, 3025, 3057, 3064, 3069, 3077, 3077, 3112, 3124, 3138, 3140, 3174, 3262, 3560, 3669
Zero-point energy: 7.092 eV
Entropy at 298.15 K (vibrations below 60 cm^-1 counted as 60): 485.8 J/(mol K)
Rotational constants (GHz): 0.697, 0.543, 0.411

31
CC(=O)N[C@@]12CCO[C@H]1CCc1[nH]cnc12 C11H15N3O2
C -0.005 -0.975 -1.347
N 0.917 -0.890 0.873
C 0.514 -0.036 -0.246
H 2.501 0.891 -0.301
C -1.869 2.533 0.543
H 0.306 1.064 2.859
H 1.183 -1.828 0.604
O 2.043 -1.365 2.754
C 1.745 0.502 -0.978
C -2.384 -0.887 -0.642
H -0.924 -2.371 -0.011
H -3.084 -1.373 0.038
N -0.607 2.189 0.452
C -1.181 -1.817 -0.912
C 1.481 -0.527 2.068
H -2.237 3.502 0.834
C -0.631 0.869 0.062
H -1.435 -2.538 -1.687
H 1.453 1.294 -1.666
C -1.917 0.425 -0.099
H 2.486 -0.529 -2.770
C 1.328 0.899 2.523
H 3.078 -1.232 -1.254
H -0.320 -0.332 -2.182
H -3.707 1.535 0.216
N -2.704 1.504 0.221
H -2.922 -0.710 -1.577
H 1.514 1.619 1.730
H 2.009 1.055 3.352
C 2.227 -0.758 -1.736
O 1.141 -1.710 -1.719

### CC(=O)N[C@@]12CN[C@@H]1[C@@H]1SCN[C@H](C(C)=O)[C@@H]1C2, C12H19N3O2S

Vibrational wavenumbers, cm⁻¹: 41, 59, 62, 73, 76, 112, 122, 141, 148, 173, 216, 232, 263, 306, 310, 316, 345, 380, 412, 424, 436, 482, 482, 506, 583, 603, 618, 630, 639, 648, 686, 715, 762, 777, 800, 842, 881, 904, 928, 934, 956, 976, 986, 1003, 1017, 1026, 1037, 1039, 1060, 1074, 1100, 1107, 1119, 1137, 1159, 1189, 1202, 1220, 1222, 1250, 1258, 1273, 1282, 1294, 1307, 1308, 1322, 1341, 1350, 1366, 1368, 1388, 1390, 1406, 1408, 1467, 1473, 1478, 1483, 1486, 1490, 1495, 1511, 1548, 1731, 1768, 2868, 2958, 3028, 3044, 3056, 3057, 3069, 3075, 3079, 3092, 3113, 3116, 3127, 3136, 3155, 3163, 3529, 3544, 3642
Zero-point energy: 8.480 eV
Entropy at 298.15 K (vibrations below 60 cm^-1 counted as 60): 562.2 J/(mol K)
Rotational constants (GHz): 0.517, 0.352, 0.233

37
CC(=O)N[C@@]12CN[C@@H]1[C@@H]1SCN[C@H](C(C)=O)[C@@H]1C2 C12H19N3O2S
H -2.866 1.094 -0.202
H 0.158 4.508 -0.002
H -0.330 -4.871 -0.448
H -3.690 -0.446 0.161
C 0.691 0.571 0.133
N -1.625 -1.974 0.068
H -0.057 -0.683 -1.495
C 2.408 1.013 -1.680
H 1.261 -0.297 0.470
H -0.855 0.891 -1.342
H 1.331 3.676 1.044
C -2.808 0.164 0.364
H -0.726 -0.744 2.322
C -0.049 1.090 1.377
C -1.103 -0.013 1.608
H 3.653 -0.562 -2.379
H -2.566 -2.324 0.078
C 3.018 -0.354 -1.524
H 0.627 1.186 2.228
H -2.038 -4.476 -0.158
O 2.542 1.671 -2.689
H 3.602 -0.403 -0.604
H 2.441 1.771 0.273
S -0.854 2.700 1.108
C -1.445 -0.543 0.184
N -2.525 0.332 1.806
N 0.968 2.789 -0.855
H -0.923 -4.707 1.200
C 1.656 1.578 -0.485
H 2.242 -1.115 -1.440
C -0.421 0.060 -0.787
O 0.555 -2.523 0.310
C 0.536 3.533 0.299
H 1.528 3.335 -1.497
C -0.612 -2.867 0.192
C -1.018 -4.320 0.186
H -2.705 1.256 2.177